Calculated enthalpies of homolysis (gas phase, 298.15 K, ±0.6 kcal/mol)

COC(=O)C1OCC1F

bond: radicals formed | enthalpy of homolysis (kcal/mol)
C-O: methyl radical, [CH3] + [O]C(=O)C1OCC1F | 89.3
C-O: methoxy radical, C[O] + O=[C]C1OCC1F | 100.0
C-C: CO[C]=O + FC1[CH]OC1 | 86.7
C-F: COC(=O)C1[CH]CO1 + fluorine atom, [F] | 115.2
C-H: [CH2]OC(=O)C1OCC1F + hydrogen atom, [H] | 100.3
C-H: COC(=O)[C]1OCC1F + hydrogen atom, [H] | 87.9
C-H: COC(=O)C1O[CH]C1F + hydrogen atom, [H] | 96.6
C-H: COC(=O)C1OC[C]1F + hydrogen atom, [H] | 102.2

O=C(O)C(Cc1ccco1)c1ccncc1

C-O: O=[C]C(Cc1ccco1)c1ccncc1 + hydroxyl radical, [OH] | 109.6
C-C: O=[C]O + [CH](Cc1ccco1)c1ccncc1 | 81.1
C-C: O=C(O)[CH]c1ccncc1 + [CH2]c1ccco1 | 60.8
C-C: [CH2]C(C(=O)O)c1ccncc1 + [c]1ccco1 | 114.1
C-C: O=C(O)[CH]Cc1ccco1 + [c]1ccncc1 | 96.5
O-H: [O]C(=O)C(Cc1ccco1)c1ccncc1 + hydrogen atom, [H] | 110.4
C-H: O=C(O)[C](Cc1ccco1)c1ccncc1 + hydrogen atom, [H] | 87.9
C-H: O=C(O)C([CH]c1ccco1)c1ccncc1 + hydrogen atom, [H] | 86.3
C-H: O=C(O)C(Cc1[c]cco1)c1ccncc1 + hydrogen atom, [H] | 120.3
C-H: O=C(O)C(Cc1c[c]co1)c1ccncc1 + hydrogen atom, [H] | 120.0
C-H: O=C(O)C(Cc1cc[c]o1)c1ccncc1 + hydrogen atom, [H] | 119.9
C-H: O=C(O)C(Cc1ccco1)c1[c]cncc1 + hydrogen atom, [H] | 113.9
C-H: O=C(O)C(Cc1ccco1)c1c[c]ncc1 + hydrogen atom, [H] | 107.4

Clc1ccc(Cc2ccccc2)cc1

C-Cl: chlorine atom, [Cl] + [c]1ccc(Cc2ccccc2)cc1 | 97.2
C-C: Clc1cc[c]cc1 + benzyl radical, [CH2]c1ccccc1 | 91.3
C-C: [CH2]c1ccc(Cl)cc1 + phenyl radical, [c]1ccccc1 | 90.2
C-H: Clc1[c]cc(Cc2ccccc2)cc1 + hydrogen atom, [H] | 114.3
C-H: Clc1c[c]c(Cc2ccccc2)cc1 + hydrogen atom, [H] | 112.8
C-H: Clc1ccc([CH]c2ccccc2)cc1 + hydrogen atom, [H] | 82.9
C-H: Clc1ccc(Cc2[c]cccc2)cc1 + hydrogen atom, [H] | 112.6
C-H: Clc1ccc(Cc2c[c]ccc2)cc1 + hydrogen atom, [H] | 112.5
C-H: Clc1ccc(Cc2cc[c]cc2)cc1 + hydrogen atom, [H] | 113.0